## Proton affinities, computed (gas phase, 298.15 K, ±1.8 kJ/mol)

### O=CCSCBr

{"ion_formed": "[OH+]=CCSCBr", "atom": "O", "proton_affinity_kj_per_mol": 800.0}
{"ion_formed": "O=CC[SH+]CBr", "atom": "S", "proton_affinity_kj_per_mol": 794.5}

### O=CCSCC1CC1

{"ion_formed": "O=CC[SH+]CC1CC1", "atom": "S", "proton_affinity_kj_per_mol": 840.2}